Conformers (calculated, isolated molecules, atoms numbered as in the SMILES, hydrogens last, from a machine-learned potential, ±0.1 kcal/mol):

C=C[C@H](N/C=C/OC)C1CC1:

conformer	shape	energy above the lowest (kcal/mol)
1	C1-C2-C3-N4 -135°; C2-C3-N4-C5 79°; C3-N4-C5-C6 -12°; C5-C6-O7-C8 -3°; C2-C3-C9-C10 -157°	0.00
2	C1-C2-C3-N4 -120°; C2-C3-N4-C5 175°; C3-N4-C5-C6 -124°; C5-C6-O7-C8 -4°; C2-C3-C9-C10 -148°	0.18
3	C1-C2-C3-N4 132°; C2-C3-N4-C5 -66°; C3-N4-C5-C6 -124°; C5-C6-O7-C8 -3°; C2-C3-C9-C10 -155°	0.45
4	C1-C2-C3-N4 -139°; C2-C3-N4-C5 61°; C3-N4-C5-C6 13°; C5-C6-O7-C8 1°; C2-C3-C9-C10 -36°	1.35
5	C1-C2-C3-N4 -9°; C2-C3-N4-C5 -78°; C3-N4-C5-C6 25°; C5-C6-O7-C8 1°; C2-C3-C9-C10 -153°	2.85

C=C[C@H](N/C=C\OC)C1CC1:

conformer	shape	energy above the lowest (kcal/mol)
1	C1-C2-C3-N4 -123°; C2-C3-N4-C5 67°; C3-N4-C5-C6 145°; C5-C6-O7-C8 167°; C2-C3-C9-C10 -85°	0.00
2	C1-C2-C3-N4 13°; C2-C3-N4-C5 64°; C3-N4-C5-C6 -144°; C5-C6-O7-C8 -149°; C2-C3-C9-C10 -23°	0.80
3	C1-C2-C3-N4 6°; C2-C3-N4-C5 70°; C3-N4-C5-C6 -144°; C5-C6-O7-C8 -155°; C2-C3-C9-C10 -153°	0.87
4	C1-C2-C3-N4 133°; C2-C3-N4-C5 -64°; C3-N4-C5-C6 -142°; C5-C6-O7-C8 -153°; C2-C3-C9-C10 -155°	0.98
5	C1-C2-C3-N4 0°; C2-C3-N4-C5 -72°; C3-N4-C5-C6 144°; C5-C6-O7-C8 161°; C2-C3-C9-C10 33°	2.16